## Conformers of C/N=C(\N)CO (calculated, isolated molecules, atoms numbered as in the SMILES, hydrogens last, from a machine-learned potential, ±0.004 eV)

| conformer | shape | energy above the lowest (eV) |
| --- | --- | --- |
| 1 | N2-C3-N4-H10 -163°; N2-C3-C5-O6 -1°; C3-C5-O6-H14 1°; hydrogen bond O6-H···N2 1.96 Å | 0.000 |
| 2 | N2-C3-N4-H10 -161°; N2-C3-C5-O6 150°; C3-C5-O6-H14 170° | 0.102 |
| 3 | N2-C3-N4-H10 19°; N2-C3-C5-O6 156°; C3-C5-O6-H14 -72° | 0.105 |